Computed conformers (isolated molecules, atoms numbered as in the SMILES, hydrogens last, from a machine-learned potential, ±0.4 kJ/mol):

CO[C@H]1C[C@H]2CNCO[C@@]21C(=O)N[C@]12CCC[C@@H]1[C@@H](NO)CCN2:

conformer	shape	relative energy (kJ/mol)
1	C1-O2-C3-C4 70°; O9-C10-C11-O12 146°; C10-C11-N13-C14 -174°; C11-N13-C14-C15 -75°; C18-C19-N20-O21 -163°; hydrogen bond N24-H···O12 2.24 Å	0.00
2	C1-O2-C3-C4 69°; O9-C10-C11-O12 145°; C10-C11-N13-C14 -179°; C11-N13-C14-C15 -76°; C18-C19-N20-O21 75°; hydrogen bond N24-H···O12 2.19 Å	3.39
3	C1-O2-C3-C4 69°; O9-C10-C11-O12 147°; C10-C11-N13-C14 -172°; C11-N13-C14-C15 118°; C18-C19-N20-O21 68°; C4 on C5 equatorial; C11 on C10 axial; C3 on C10 equatorial; N13 on C14 axial; C15 on C14 equatorial; C17 on C18 equatorial; N20 on C19 equatorial; hydrogen bond N13-H···O9 2.13 Å	11.54
4	C1-O2-C3-C4 71°; O9-C10-C11-O12 142°; C10-C11-N13-C14 -167°; C11-N13-C14-C15 89°; C18-C19-N20-O21 -61°; C4 on C5 equatorial; C11 on C10 axial; C3 on C10 equatorial; N13 on C14 axial; C15 on C14 equatorial; C17 on C18 equatorial; N20 on C19 equatorial	14.51
5	C1-O2-C3-C4 175°; O9-C10-C11-O12 155°; C10-C11-N13-C14 169°; C11-N13-C14-C15 -69°; C18-C19-N20-O21 -49°; hydrogen bond N13-H···O9 2.11 Å; hydrogen bond N24-H···O12 2.17 Å	16.28

CO[C@H]1C[C@H]2CSCN(CO)[C@]21SCn1cccn1:

conformer	shape	relative energy (kJ/mol)
1	C1-O2-C3-C4 83°; C8-N9-C10-O11 -78°; N9-C10-O11-H33 -98°; N9-C12-S13-C14 58°; C12-S13-C14-N15 66°; hydrogen bond O11-H···N19 1.96 Å	0.00
2	C1-O2-C3-C4 75°; C8-N9-C10-O11 100°; N9-C10-O11-H33 63°; N9-C12-S13-C14 73°; C12-S13-C14-N15 67°; hydrogen bond O11-H···O2 2.20 Å	21.42
3	C1-O2-C3-C4 72°; C8-N9-C10-O11 -62°; N9-C10-O11-H33 77°; N9-C12-S13-C14 79°; C12-S13-C14-N15 68°	21.64
4	C1-O2-C3-C4 74°; C8-N9-C10-O11 110°; N9-C10-O11-H33 66°; N9-C12-S13-C14 -93°; C12-S13-C14-N15 -70°; hydrogen bond O11-H···O2 2.06 Å	24.25
5	C1-O2-C3-C4 66°; C8-N9-C10-O11 72°; N9-C10-O11-H33 61°; N9-C12-S13-C14 96°; C12-S13-C14-N15 -78°	26.75